## Calculated deprotonation enthalpy by substituent (isolated molecules, 298.15 K, ±0.02 eV)

substituent	molecule	product	deprotonation enthalpy (eV)
hydroxymethyl	CC(=O)COCCO	CC(=O)[CH-]OCCO	15.264
cyano	CC(=O)COCC#N	CC(=O)[CH-]OCC#N	15.305
trifluoromethyl	CC(=O)COCC(F)(F)F	CC(=O)[CH-]OCC(F)(F)F	15.396
amino	CC(=O)COCN	CC(=O)[CH-]OCN	15.556
aminomethyl	CC(=O)COCCN	CC(=O)[CH-]OCCN	15.596
acetoxy	CC(=O)COCOC(C)=O	CC(=O)[CH-]OCOC(C)=O	15.606
vinyl	C=CCOCC(C)=O	C=CCO[CH-]C(C)=O	15.744
propynyl	CC#CCOCC(C)=O	CC#CCO[CH-]C(C)=O	15.751
cyclopropyl	CC(=O)COCC1CC1	CC(=O)[CH-]OCC1CC1	15.813
methyl	CCOCC(C)=O	CCO[CH-]C(C)=O	15.853
dimethylamino	CC(=O)COCN(C)C	CC(=O)[CH-]OCN(C)C	15.855
H	COCC(C)=O	CO[CH-]C(C)=O	15.865